# Calculated conformers (isolated molecules, atoms numbered as in the SMILES, hydrogens last, ±0.1 kcal/mol)

## FCS

conformer: shape | ΔE (kcal/mol)
1: F1-C2-S3-H6 77° | 0.00
2: F1-C2-S3-H6 179° | 3.94

## COCC(=O)OCC1CC1

1: C1-O2-C3-C4 74°; O2-C3-C4-O5 -3°; C3-C4-O6-C7 178°; C4-O6-C7-C8 -95°; O6-C7-C8-C9 85° | 0.00
2: C1-O2-C3-C4 75°; O2-C3-C4-O5 -6°; C3-C4-O6-C7 178°; C4-O6-C7-C8 -79°; O6-C7-C8-C9 -145° | 0.15
3: C1-O2-C3-C4 74°; O2-C3-C4-O5 -1°; C3-C4-O6-C7 180°; C4-O6-C7-C8 180°; O6-C7-C8-C9 -151° | 0.34
4: C1-O2-C3-C4 -74°; O2-C3-C4-O5 2°; C3-C4-O6-C7 179°; C4-O6-C7-C8 -179°; O6-C7-C8-C9 -152° | 0.35
5: C1-O2-C3-C4 71°; O2-C3-C4-O5 -161°; C3-C4-O6-C7 -179°; C4-O6-C7-C8 77°; O6-C7-C8-C9 74° | 0.70